Isomers of C5H8N2, computed (isolated molecules, 298.15 K, ±0.3 kcal/mol)

isomer            enthalpy above the lowest of these (kcal/mol)
CCc1ccn[nH]1      0.0
N#C[C@@H]1CCCN1   2.0
C/N=C(\C)CC#N     6.8
NC1C=CNC=C1       10.0
C=C(C)CN=C=N      18.8
C=C[C@@H]1CCN=N1  32.2